Tautomers (computed, isolated molecules, 298.15 K, ±1.7 kJ/mol):

tautomer A: tautomer B | ΔH (A to B) (kJ/mol) | ΔG (A to B) (kJ/mol)
- C[Si](C)(C)CC(=O)CCC#N: C[Si](C)(C)C=C(O)CCC#N | 52 | 52
- C[Si](C)(C)CC(=O)CCC#N: C[Si](C)(C)CC(O)=CCC#N | 58 | 56
- O=CCOc1cccc(C=O)c1: O=Cc1cccc(OC=CO)c1 | 21 | 24
- NC=CCC(N)=O: NC=CC=C(N)O | 74 | 77
- NC=CCC(N)=O: N=CCCC(=N)O | 50 | 51
- NC=CCC(N)=O: N=C(O)CC=CN | 51 | 51
- NC=CCC(N)=O: N=CCC=C(N)O | 96 | 95
- CC#CC(=S)CC(=O)O: CC#CC(S)=CC(=O)O | -21 | -19
- CC#CC(=S)CC(=O)O: CC#CC(=S)C=C(O)O | 11 | 16
- CC(C)(C)c1cscc1S: CC(C)(C)C1=CSCC1=S | 34 | 35